Reaction enthalpies from bond strengths, computed (isolated molecules, 298.15 K, bond dissociation enthalpies in kJ/mol, ±3 kJ/mol)

C#Cc1cccc(NC(=O)CO)c1 + chloromethane (CCl) -> methane (C) + C#Cc1cccc(NC(=O)C(O)Cl)c1
Broken: H-C in C#Cc1cccc(NC(=O)CO)c1 352.2, C-Cl in chloromethane (CCl) 349.7
Formed: H-C in methane (C) 438.0, C-Cl in C#Cc1cccc(NC(=O)C(O)Cl)c1 296.0
ΔH = 701.9 - 734.0 = -32.1 kJ/mol